## Proton affinities, computed (gas phase, 298.15 K, from a machine-learned potential, ±0.5 kcal/mol)

### NC(=O)c1cc(C(F)(F)F)no1

ion formed: atom | proton affinity (kcal/mol)
- NC(=[OH+])c1cc(C(F)(F)F)no1: O | 193.7
- NC(=O)c1cc(C(F)(F)F)[nH+]o1: N | 189.5

### NC(=O)c1cc(Cl)on1

- NC(=[OH+])c1cc(Cl)on1: O | 201.0
- NC(=O)c1cc(Cl)o[nH+]1: N | 197.1